**Proton affinity by substituent (computed, gas phase, 298.15 K, ±0.5 kcal/mol)**

substituent,molecule,product,proton affinity (kcal/mol)
fluoro,CC(C)c1ccnc(F)n1,CC(C)c1cc[nH+]c(F)n1,210.3
trifluoromethyl,CC(C)c1ccnc(C(F)(F)F)n1,CC(C)c1cc[nH+]c(C(F)(F)F)n1,210.6
carboxy,CC(C)c1ccnc(C(=O)O)n1,CC(C)c1cc[nH+]c(C(=O)O)n1,218.0
ethynyl,C#Cc1nccc(C(C)C)n1,C#Cc1nc(C(C)C)cc[nH+]1,220.0
hydroxy,CC(C)c1ccnc(O)n1,CC(C)c1cc[nH+]c(O)n1,220.6
acetoxy,CC(=O)Oc1nccc(C(C)C)n1,CC(=O)Oc1nc(C(C)C)cc[nH+]1,223.3
methylthio,CSc1nccc(C(C)C)n1,CSc1nc(C(C)C)cc[nH+]1,223.6
vinyl,C=Cc1nccc(C(C)C)n1,C=Cc1nc(C(C)C)cc[nH+]1,223.7
methoxycarbonyl,COC(=O)c1nccc(C(C)C)n1,COC(=O)c1nc(C(C)C)cc[nH+]1,224.2
phenyl,CC(C)c1ccnc(-c2ccccc2)n1,CC(C)c1cc[nH+]c(-c2ccccc2)n1,225.0
methoxy,COc1nccc(C(C)C)n1,COc1nc(C(C)C)cc[nH+]1,225.2
tert-butyl,CC(C)c1ccnc(C(C)(C)C)n1,CC(C)c1cc[nH+]c(C(C)(C)C)n1,227.2